Molecules relaxed and distorted: calculated positions (Å); atoms in the order of the SMILES, hydrogens last

# O=[N+]([O-])c1ccc([C@@H](Br)CS)cc1

13.1 kcal/mol higher:
21
positions
O 0.480 2.312 -3.675
N -0.395 2.232 -2.827
O -1.490 2.768 -2.900
C -0.112 1.428 -1.631
C 1.106 0.780 -1.534
C 1.357 0.010 -0.405
C 0.407 -0.102 0.606
C 0.687 -0.973 1.794
Br 0.849 0.149 3.402
C -0.373 -2.025 2.063
S -0.474 -3.239 0.720
C -0.809 0.576 0.483
C -1.079 1.343 -0.638
H 1.829 0.876 -2.329
H 2.299 -0.513 -0.314
H 1.661 -1.444 1.691
H -0.106 -2.596 2.950
H -1.345 -1.570 2.237
H -0.936 -2.397 -0.212
H -1.543 0.517 1.275
H -2.199 1.977 -0.779

Relaxed:
21
positions
O 0.480 2.312 -3.675
N -0.395 2.232 -2.827
O -1.490 2.768 -2.900
C -0.112 1.428 -1.631
C 1.106 0.780 -1.534
C 1.357 0.010 -0.405
C 0.407 -0.102 0.606
C 0.687 -0.973 1.794
Br 0.849 0.149 3.402
C -0.373 -2.025 2.063
S -0.474 -3.239 0.720
C -0.809 0.576 0.483
C -1.079 1.343 -0.638
H 1.829 0.876 -2.329
H 2.299 -0.513 -0.314
H 1.661 -1.444 1.691
H -0.106 -2.596 2.950
H -1.345 -1.570 2.237
H -0.936 -2.397 -0.212
H -1.543 0.517 1.275
H -2.011 1.871 -0.755

# CP(C)C[C@@H](O)[C@@H](O)C1CCC1

37.3 kcal/mol higher:
31
positions
C -2.036 -2.966 -1.353
P -2.480 -1.546 -0.293
C -3.049 -0.293 -1.599
C -0.846 -0.826 0.108
C -0.831 0.415 1.040
O -1.507 -0.114 2.283
C 0.487 0.855 1.458
O 1.185 -0.181 2.121
C 1.312 1.340 0.349
C 2.749 2.079 0.789
C 3.319 1.412 -0.480
C 2.122 0.457 -0.504
H -1.506 -3.666 -0.659
H -1.428 -2.602 -2.160
H -2.902 -3.384 -1.747
H -3.238 0.680 -1.106
H -2.341 -0.218 -2.420
H -4.108 -0.659 -1.974
H -0.249 -1.733 0.550
H -0.352 -0.481 -0.840
H -1.451 1.248 0.612
H -2.213 -0.576 1.995
H 0.340 1.771 2.168
H 0.599 -0.520 2.846
H 0.824 2.075 -0.246
H 2.740 3.067 0.836
H 3.088 1.523 1.648
H 3.291 2.129 -1.331
H 4.291 0.993 -0.417
H 2.439 -0.465 0.028
H 1.681 0.212 -1.525

Relaxed:
31
positions
C -2.026 -2.913 -1.345
P -2.500 -1.495 -0.286
C -3.053 -0.310 -1.573
C -0.823 -0.816 0.071
C -0.881 0.347 1.053
O -1.517 -0.043 2.269
C 0.489 0.859 1.487
O 1.198 -0.158 2.172
C 1.353 1.380 0.360
C 2.701 2.025 0.754
C 3.322 1.404 -0.516
C 2.146 0.405 -0.547
H -1.530 -3.669 -0.739
H -1.356 -2.606 -2.149
H -2.919 -3.360 -1.779
H -3.200 0.675 -1.128
H -2.325 -0.229 -2.383
H -4.008 -0.634 -1.984
H -0.219 -1.613 0.508
H -0.346 -0.503 -0.860
H -1.425 1.186 0.603
H -2.271 -0.601 2.048
H 0.295 1.693 2.175
H 0.591 -0.499 2.837
H 0.766 2.074 -0.246
H 2.732 3.106 0.867
H 3.089 1.551 1.653
H 3.278 2.095 -1.357
H 4.327 0.999 -0.441
H 2.383 -0.507 -0.005
H 1.724 0.154 -1.519

# CB(C)CC(C)=O

Relaxed:
18
positions
C -2.407 0.168 -0.192
B -0.927 -0.246 0.102
C -0.518 -0.824 1.496
C 0.140 -0.099 -1.064
C 1.563 -0.279 -0.628
C 2.303 0.969 -0.214
O 2.082 -1.374 -0.570
H -2.667 0.229 -1.248
H -2.529 1.175 0.226
H -3.133 -0.457 0.328
H 0.452 -0.478 1.857
H -0.392 -1.905 1.350
H -1.267 -0.685 2.272
H -0.011 0.852 -1.580
H -0.111 -0.895 -1.773
H 3.270 0.708 0.205
H 2.439 1.615 -1.082
H 1.716 1.529 0.515

18.3 kcal/mol higher:
18
positions
C -2.345 0.141 -0.227
B -0.920 -0.184 0.081
C -0.487 -0.800 1.463
C 0.132 -0.050 -1.022
C 1.514 -0.267 -0.620
C 2.246 0.993 -0.184
O 2.031 -1.381 -0.550
H -2.726 0.282 -1.363
H -2.520 1.169 0.209
H -3.136 -0.459 0.287
H 0.466 -0.428 1.822
H -0.388 -1.940 1.280
H -1.310 -0.705 2.237
H 0.012 0.853 -1.574
H -0.159 -0.885 -1.724
H 3.310 0.629 0.241
H 2.482 1.584 -1.046
H 1.682 1.481 0.564

# C#CCC[C@@H](Cl)C1CCC1

6.1 kcal/mol higher:
23
positions
C -3.327 1.686 0.718
C -2.203 1.996 1.024
C -0.826 2.328 1.384
C 0.122 1.145 1.181
C 0.221 0.676 -0.256
Cl 0.946 1.979 -1.275
C 1.049 -0.573 -0.406
C 1.201 -1.230 -1.841
C 1.047 -2.615 -1.079
C 0.450 -1.889 0.147
H -4.322 1.430 0.451
H -0.795 2.644 2.427
H -0.490 3.171 0.780
H 1.118 1.411 1.536
H -0.230 0.298 1.776
H -0.774 0.518 -0.672
H 2.049 -0.403 -0.001
H 0.227 -1.042 -2.366
H 2.000 -1.035 -2.407
H 0.452 -3.395 -1.546
H 2.038 -3.007 -0.859
H -0.639 -1.865 0.100
H 0.757 -2.214 1.139

Relaxed:
23
positions
C -3.327 1.686 0.718
C -2.203 1.996 1.024
C -0.826 2.328 1.384
C 0.122 1.145 1.181
C 0.221 0.676 -0.256
Cl 0.946 1.979 -1.275
C 1.049 -0.573 -0.406
C 1.131 -1.247 -1.791
C 1.047 -2.615 -1.079
C 0.450 -1.889 0.147
H -4.322 1.430 0.451
H -0.795 2.644 2.427
H -0.490 3.171 0.780
H 1.118 1.411 1.536
H -0.230 0.298 1.776
H -0.774 0.518 -0.672
H 2.049 -0.403 -0.001
H 0.227 -1.042 -2.366
H 2.000 -1.035 -2.407
H 0.452 -3.395 -1.546
H 2.038 -3.007 -0.859
H -0.639 -1.865 0.100
H 0.757 -2.214 1.139